# Bonds broken and formed, calculated (isolated molecules, 298.15 K, bond dissociation enthalpies in kcal/mol, machine-learned potential, ±0.5 kcal/mol)

C=CC1CNC(=O)C1 + hydrogen bromide (Br) → C=CBr + O=C1CCCN1: ΔH 8.1 kcal/mol
  broken: C-C in C=CC1CNC(=O)C1 98.7, Br-H in hydrogen bromide (Br) 87.2
  formed: C-Br in C=CBr 79.8, C-H in O=C1CCCN1 98.0